**Effects of one substituent, calculated (isolated molecules, 298.15 K, ±2 kJ/mol)**

**Bond dissociation enthalpy**

substituent: molecule | product | bond dissociation enthalpy (kJ/mol)
phenyl: O=C(Cc1ccccc1)OCCc1ccccc1 | O=[C]OCCc1ccccc1 + [CH2]c1ccccc1 | 346
amino: NCC(=O)OCCc1ccccc1 | [CH2]N + O=[C]OCCc1ccccc1 | 363
methoxycarbonyl: COC(=O)CC(=O)OCCc1ccccc1 | [CH2]C(=O)OC + O=[C]OCCc1ccccc1 | 370
carboxy: O=C(O)CC(=O)OCCc1ccccc1 | [CH2]C(=O)O + O=[C]OCCc1ccccc1 | 371
fluoro: O=C(CF)OCCc1ccccc1 | O=[C]OCCc1ccccc1 + [CH2]F | 380
trifluoromethyl: O=C(CC(F)(F)F)OCCc1ccccc1 | O=[C]OCCc1ccccc1 + [CH2]C(F)(F)F | 386
methylsulfonyl: CS(=O)(=O)CC(=O)OCCc1ccccc1 | [CH2]S(C)(=O)=O + O=[C]OCCc1ccccc1 | 399
sulfooxy: O=C(COS(=O)(=O)O)OCCc1ccccc1 | O=[C]OCCc1ccccc1 + [CH2]OS(=O)(=O)O | 404

**Deprotonation enthalpy**

substituent: molecule | product | deprotonation enthalpy (kJ/mol)
nitro: O=[N+]([O-])C1CN(Cl)CCO1 | O=[N+]([O-])[C-]1CN(Cl)CCO1 | 1454
formyl: O=CC1CN(Cl)CCO1 | O=C[C-]1CN(Cl)CCO1 | 1483
acetyl: CC(=O)C1CN(Cl)CCO1 | CC(=O)[C-]1CN(Cl)CCO1 | 1498
carboxy: O=C(O)C1CN(Cl)CCO1 | O=C(O)[C-]1CN(Cl)CCO1 | 1501
methoxycarbonyl: COC(=O)C1CN(Cl)CCO1 | COC(=O)[C-]1CN(Cl)CCO1 | 1513
methylsulfonyl: CS(=O)(=O)C1CN(Cl)CCO1 | CS(=O)(=O)[C-]1CN(Cl)CCO1 | 1518
cyano: N#CC1CN(Cl)CCO1 | N#C[C-]1CN(Cl)CCO1 | 1527
carbamoyl: NC(=O)C1CN(Cl)CCO1 | NC(=O)[C-]1CN(Cl)CCO1 | 1530